Conformers, computed (isolated molecules, atoms numbered as in the SMILES, hydrogens last, ±0.1 kcal/mol)

**CC(=O)NC[Si](C)(C)[C@H]1C[C@@H]2C[C@H](O)CC[C@@H]2Cc2cnoc21**

conformer,shape,relative energy (kcal/mol)
1,C1-C2-N4-C5 -179°; C2-N4-C5-Si6 89°; N4-C5-Si6-C7 -164°; C5-Si6-C9-C10 178°; C12-C13-O14-H43 -60°; C10 on C11 equatorial; O14 on C13 equatorial; C18 on C17 axial,0.00
2,C1-C2-N4-C5 -179°; C2-N4-C5-Si6 126°; N4-C5-Si6-C7 -162°; C5-Si6-C9-C10 -76°; C12-C13-O14-H43 73°,0.09
3,C1-C2-N4-C5 179°; C2-N4-C5-Si6 124°; N4-C5-Si6-C7 174°; C5-Si6-C9-C10 -73°; C12-C13-O14-H43 176°,0.90
4,C1-C2-N4-C5 175°; C2-N4-C5-Si6 -89°; N4-C5-Si6-C7 164°; C5-Si6-C9-C10 -81°; C12-C13-O14-H43 175°,1.93
5,C1-C2-N4-C5 -7°; C2-N4-C5-Si6 -101°; N4-C5-Si6-C7 -59°; C5-Si6-C9-C10 163°; C12-C13-O14-H43 178°; C10 on C11 axial; O14 on C13 axial; C18 on C17 equatorial,3.81

**CC(=O)NC[Si](C)(C)NN[C@H]1CCCCN1**

conformer,shape,relative energy (kcal/mol)
1,C1-C2-N4-C5 178°; C2-N4-C5-Si6 -150°; N4-C5-Si6-C7 70°; C5-Si6-N9-N10 -71°; Si6-N9-N10-C11 -106°; N10 on C11 axial,0.00
2,C1-C2-N4-C5 179°; C2-N4-C5-Si6 157°; N4-C5-Si6-C7 -66°; C5-Si6-N9-N10 72°; Si6-N9-N10-C11 115°; N10 on C11 equatorial,1.40
3,C1-C2-N4-C5 174°; C2-N4-C5-Si6 -104°; N4-C5-Si6-C7 -166°; C5-Si6-N9-N10 -38°; Si6-N9-N10-C11 -122°; N10 on C11 equatorial,2.55
4,C1-C2-N4-C5 -179°; C2-N4-C5-Si6 94°; N4-C5-Si6-C7 75°; C5-Si6-N9-N10 73°; Si6-N9-N10-C11 -136°; N10 on C11 axial,2.79

**CC(=O)NC[Si](C)(C)c1cccc2ccnnc12**

conformer,shape,relative energy (kcal/mol)
1,C1-C2-N4-C5 179°; C2-N4-C5-Si6 -147°; N4-C5-Si6-C7 167°; C5-Si6-C9-C10 -121°; hydrogen bond N4-H···N17 2.08 Å,0.00
2,C1-C2-N4-C5 172°; C2-N4-C5-Si6 -92°; N4-C5-Si6-C7 29°; C5-Si6-C9-C10 -129°; hydrogen bond N4-H···N17 2.24 Å,0.07
3,C1-C2-N4-C5 173°; C2-N4-C5-Si6 -100°; N4-C5-Si6-C7 154°; C5-Si6-C9-C10 -127°; hydrogen bond N4-H···N17 2.17 Å,0.08
4,C1-C2-N4-C5 173°; C2-N4-C5-Si6 -58°; N4-C5-Si6-C7 -135°; C5-Si6-C9-C10 125°,0.66
5,C1-C2-N4-C5 179°; C2-N4-C5-Si6 -120°; N4-C5-Si6-C7 -49°; C5-Si6-C9-C10 4°,1.84

**CC(=O)NC[Si](C)(C)c1conn1**

conformer,shape,relative energy (kcal/mol)
1,C1-C2-N4-C5 -176°; C2-N4-C5-Si6 -47°; N4-C5-Si6-C7 -148°; C5-Si6-C9-C10 -64°,0.00
2,C1-C2-N4-C5 -180°; C2-N4-C5-Si6 -106°; N4-C5-Si6-C7 -50°; C5-Si6-C9-C10 7°,0.34
3,C1-C2-N4-C5 -176°; C2-N4-C5-Si6 102°; N4-C5-Si6-C7 178°; C5-Si6-C9-C10 146°,1.04

**CC(=O)NC[Si](C)(C)c1ncc(OC(F)(F)F)nn1**

conformer,shape,relative energy (kcal/mol)
1,C1-C2-N4-C5 -176°; C2-N4-C5-Si6 98°; N4-C5-Si6-C7 174°; C5-Si6-C9-N10 173°; C11-C12-O13-C14 180°,0.00
2,C1-C2-N4-C5 177°; C2-N4-C5-Si6 -98°; N4-C5-Si6-C7 58°; C5-Si6-C9-N10 -172°; C11-C12-O13-C14 179°,0.01
3,C1-C2-N4-C5 176°; C2-N4-C5-Si6 -97°; N4-C5-Si6-C7 56°; C5-Si6-C9-N10 14°; C11-C12-O13-C14 -179°,1.19
4,C1-C2-N4-C5 178°; C2-N4-C5-Si6 -133°; N4-C5-Si6-C7 -177°; C5-Si6-C9-N10 41°; C11-C12-O13-C14 -178°; hydrogen bond N4-H···N10 2.27 Å,1.42

**CC(=O)NC[Si](C)(C)c1nnnn1C(F)F**

conformer,shape,relative energy (kcal/mol)
1,C1-C2-N4-C5 176°; C2-N4-C5-Si6 -94°; N4-C5-Si6-C7 55°; C5-Si6-C9-N10 17°; N12-N13-C14-F15 -105°,0.00
2,C1-C2-N4-C5 -177°; C2-N4-C5-Si6 90°; N4-C5-Si6-C7 172°; C5-Si6-C9-N10 5°; N12-N13-C14-F15 -105°,0.43
3,C1-C2-N4-C5 175°; C2-N4-C5-Si6 -89°; N4-C5-Si6-C7 -61°; C5-Si6-C9-N10 -113°; N12-N13-C14-F15 -60°,0.63
4,C1-C2-N4-C5 178°; C2-N4-C5-Si6 -82°; N4-C5-Si6-C7 71°; C5-Si6-C9-N10 -64°; N12-N13-C14-F15 117°,2.77